**Computed reaction enthalpies from bond strengths (isolated molecules, 298.15 K, bond dissociation enthalpies in kJ/mol, machine-learned potential, ±2 kJ/mol)**

CCc1cncc(Cl)c1 + C → CCc1cnc(C)c(Cl)c1 + [H][H]: ΔH 31.5 kJ/mol
  broken: C-H in CCc1cncc(Cl)c1 454.6, C-H in C 438.0
  formed: C-C in CCc1cnc(C)c(Cl)c1 425.7, H-H in [H][H] 435.4

CN(C)C1CC(C=O)CO1 + Cl → CN(C)C1OCC(C=O)C1Cl + [H][H]: ΔH 66.2 kJ/mol
  broken: C-H in CN(C)C1CC(C=O)CO1 414.8, Cl-H in Cl 431.1
  formed: C-Cl in CN(C)C1OCC(C=O)C1Cl 344.3, H-H in [H][H] 435.4